# Calculated reaction enthalpies from bond strengths (isolated molecules, 298.15 K, bond dissociation enthalpies in kJ/mol, from a machine-learned potential, ±2 kJ/mol)

CCc1cc(OC)[nH]n1 + ClCl -> COc1cc(Cl)n[nH]1 + CCCl; broken C-C in CCc1cc(OC)[nH]n1 449.7, Cl-Cl in ClCl 242.0; formed C-Cl in COc1cc(Cl)n[nH]1 415.9, C-Cl in CCCl 354.2; ΔH 691.7 - 770.1 = -78.4 kJ/mol